Calculated isomers (gas phase, 298.15 K)

**C17H26ClNO3S2 (±1.4 kJ/mol)**

isomer: ΔH relative to the lowest isomer listed (kJ/mol)
CC[C@@H]1Sc2c(Cl)cc(C[C@@H](C)O)cc2[C@@H](C)[C@H](C)[C@H]1S(N)(=O)=O: 13
CC[C@@H]1Sc2c(Cl)cc(C[C@@H](C)O)cc2[C@@H](C)[C@H](C)[C@@H]1S(N)(=O)=O: 2
CC[C@@H]1Sc2c(Cl)cc(C[C@@H](C)O)cc2[C@@H](C)[C@@H](C)[C@H]1S(N)(=O)=O: 1
CC[C@@H]1Sc2c(Cl)cc(C[C@@H](C)O)cc2[C@@H](C)[C@@H](C)[C@@H]1S(N)(=O)=O: 0

**C21H22N2O (±4 kJ/mol)**

N[C@@]12CCC[C@H](C#Cc3cccc4ncccc34)[C@@H]1CC[C@@H]2C=O: 140
CC(=O)[C@@H](Cc1ccccc1)Cc1cccc2c1C[C@@H](N)[C@H]2C#N: 0

**C11H19NO2S (±1 kJ/mol)**

CS[C@@]12COCC[C@@H]1[C@@H]2N[C@@H]1CCOC1: 2
CS[C@@]12COCC[C@@H]1[C@H]2N[C@H]1CCOC1: 1
CS[C@@]12COCC[C@@H]1[C@@H]2N[C@H]1CCOC1: 0

**C9H17NO2 (±0.9 kJ/mol)**

CC(C)(C)[C@@H]1CCC[C@@H]1[N+](=O)[O-]: 9
CC(C)(C)[C@@H]1CCC[C@H]1[N+](=O)[O-]: 0